## Geometry and vibrations, computed (gas phase, Å, at the energy minimum)

### COCC(=O)O[C@H](C)CN(C)C, C8H17NO3

Vibrational wavenumbers, cm⁻¹: 27, 44, 74, 99, 127, 140, 144, 184, 209, 231, 254, 264, 282, 320, 342, 396, 406, 431, 482, 492, 526, 584, 729, 862, 867, 925, 941, 959, 988, 1044, 1071, 1080, 1101, 1122, 1140, 1173, 1178, 1185, 1192, 1234, 1246, 1252, 1313, 1318, 1320, 1358, 1378, 1415, 1422, 1430, 1447, 1466, 1469, 1486, 1488, 1496, 1497, 1498, 1503, 1509, 1515, 1517, 1521, 1811, 2924, 2939, 2944, 3006, 3008, 3047, 3065, 3076, 3090, 3091, 3106, 3107, 3124, 3129, 3138, 3145, 3150
Zero-point energy: 159.5 kcal/mol
Entropy at 298.15 K (vibrations below 60 cm^-1 counted as 60): 495.6 J/(mol K)
Rotational constants (GHz): 1.164, 0.625, 0.482

29
COCC(=O)O[C@H](C)CN(C)C
C -2.4121 2.7094 -0.9583
O -1.2825 2.9448 -1.7783
C -0.5174 1.7981 -1.9741
C 0.3103 1.4058 -0.7649
O 0.3095 1.9715 0.2947
O 1.0602 0.3351 -1.0752
C 1.7281 -0.3306 0.0134
C 3.0870 -0.7616 -0.4876
C 0.8722 -1.5181 0.4173
N -0.4622 -1.1437 0.8472
C -0.4490 -0.5510 2.1747
C -1.3391 -2.3011 0.8299
H -2.1162 2.4032 0.0448
H -3.0519 1.9400 -1.4014
H -2.9612 3.6442 -0.9060
H 0.1643 1.9859 -2.8025
H -1.1364 0.9330 -2.2395
H 1.8276 0.3796 0.8313
H 3.6302 -1.2795 0.3016
H 3.6686 0.1032 -0.7982
H 2.9837 -1.4349 -1.3379
H 0.7794 -2.1663 -0.4563
H 1.4079 -2.0873 1.1966
H -1.4654 -0.2809 2.4560
H -0.0535 -1.2481 2.9302
H 0.1480 0.3567 2.1771
H -1.3863 -2.7124 -0.1770
H -1.0014 -3.0946 1.5149
H -2.3423 -2.0007 1.1276

### COCC(=O)O[C@H](C)Cc1ccc(OC)cc1, C13H18O4

Vibrational wavenumbers, cm⁻¹: 24, 38, 46, 58, 70, 84, 105, 143, 153, 180, 212, 228, 234, 247, 267, 319, 346, 355, 379, 419, 424, 452, 479, 488, 530, 568, 588, 647, 724, 729, 768, 822, 833, 852, 861, 912, 920, 950, 955, 974, 983, 1032, 1045, 1066, 1082, 1123, 1140, 1163, 1175, 1181, 1183, 1197, 1213, 1222, 1236, 1241, 1245, 1289, 1319, 1325, 1335, 1351, 1381, 1400, 1413, 1422, 1454, 1465, 1480, 1481, 1486, 1496, 1496, 1506, 1506, 1516, 1519, 1556, 1630, 1665, 1813, 3006, 3008, 3021, 3037, 3045, 3082, 3084, 3090, 3100, 3101, 3127, 3134, 3147, 3156, 3172, 3173, 3202, 3221
Zero-point energy: 184.6 kcal/mol
Entropy at 298.15 K (vibrations below 60 cm^-1 counted as 60): 565.6 J/(mol K)
Rotational constants (GHz): 0.645, 0.360, 0.270

35
COCC(=O)O[C@H](C)Cc1ccc(OC)cc1
C -0.8892 2.6196 1.2955
O 0.2461 3.2997 0.7898
C 0.7574 2.6958 -0.3554
C 1.4896 1.3954 -0.0739
O 1.6960 0.9351 1.0151
O 1.8795 0.8443 -1.2396
C 2.4433 -0.4843 -1.1817
C 3.6612 -0.4954 -2.0753
C 1.3677 -1.4683 -1.6346
C 0.0942 -1.3311 -0.8467
C -0.9913 -0.6197 -1.3636
C -2.1384 -0.4113 -0.6158
C -2.2223 -0.9118 0.6831
O -3.3772 -0.6408 1.3500
C -3.4672 -1.1032 2.6836
C -1.1568 -1.6334 1.2144
C -0.0134 -1.8340 0.4440
H -1.2273 3.1777 2.1631
H -1.6868 2.5937 0.5468
H -0.6426 1.5987 1.5905
H -0.0260 2.4823 -1.0921
H 1.4659 3.3868 -0.8111
H 2.7151 -0.6821 -0.1463
H 4.4105 0.2040 -1.7108
H 4.0988 -1.4928 -2.0974
H 3.3873 -0.2145 -3.0917
H 1.1667 -1.2996 -2.6944
H 1.7748 -2.4768 -1.5356
H -0.9323 -0.2182 -2.3674
H -2.9782 0.1389 -1.0163
H -4.4346 -0.7758 3.0491
H -3.4108 -2.1921 2.7295
H -2.6784 -0.6735 3.3034
H -1.1973 -2.0338 2.2153
H 0.8160 -2.3795 0.8763